**Dissociation curves of PCBr and C1CO1 (ethylene oxide), Br···C, calculated (isolated molecules, molecules kept rigid in the shapes that they have in contact, zero with the same shapes far apart, ±0.4 kJ/mol)**

distance (Å): interaction energy (kJ/mol)
3.39: -10
3.59: -19
3.79: -21
3.99: -19
4.19: -17
4.49: -13
4.79: -10
5.29: -6
5.79: -4
6.79: -2
7.79: -1
9.79: 0